Distorted molecules: calculated positions (Å) and forces (eV/Å, ±0.009); atoms in the order of the SMILES, hydrogens last

C=C[C@@H]1C[C@@H]1CC:

Energy above the relaxed shape: 0.28 eV

atom x y z Fx Fy Fz
C1 0.28 -1.33 -2.42 -1.32 -0.68 -0.77
C2 0.46 -0.43 -1.49 0.67 2.07 1.46
C3 -0.60 0.47 -0.93 -0.32 -0.78 -0.31
C4 -0.32 1.88 -0.51 1.76 -1.35 1.37
C5 -0.63 0.82 0.56 -0.35 0.14 -0.46
C6 0.41 0.26 1.53 -0.13 2.69 -0.05
C7 0.14 -1.12 1.96 -2.34 -0.94 -0.60
H8 1.10 -1.92 -2.76 0.35 -0.35 -0.34
H9 -0.72 -1.49 -2.83 0.47 -0.15 0.02
H10 1.48 -0.22 -1.13 -0.46 -0.22 -0.03
H11 -1.58 0.34 -1.37 0.17 -0.17 0.01
H12 0.72 2.19 -0.52 -0.01 0.03 -0.18
H13 -1.01 2.63 -0.69 -1.14 1.08 -0.35
H14 -1.65 0.91 0.96 0.46 -0.17 -0.04
H15 1.39 0.33 1.06 0.25 -0.03 -0.15
H16 0.46 0.99 2.38 -0.06 -0.84 -0.58
H17 0.08 -1.78 1.07 0.29 0.20 0.57
H18 0.84 -1.45 2.67 0.98 -0.65 0.75
H19 -0.87 -1.19 2.44 0.74 0.12 -0.29

CC(=O)CC(=O)O/N=C/C(C)C:

Energy above the relaxed shape: 0.57 eV

atom x y z Fx Fy Fz
C1 -0.77 2.72 0.62 -1.38 -0.01 0.36
C2 -1.65 1.49 0.71 -0.23 0.36 -2.19
O3 -1.85 0.83 1.68 0.07 -0.49 1.62
C4 -2.38 1.13 -0.61 -0.51 0.68 0.99
C5 -2.81 -0.28 -0.66 -3.76 -2.40 0.24
O6 -4.01 -0.67 -0.70 3.95 1.48 0.04
O7 -1.87 -1.27 -0.61 0.72 0.39 0.02
N8 -0.50 -0.77 -0.55 -1.53 1.75 -0.33
C9 0.33 -1.69 -0.49 -1.58 -3.07 0.12
C10 1.76 -1.44 -0.41 0.48 0.93 2.84
C11 2.30 -2.09 0.91 0.07 0.04 -1.60
C12 2.08 0.03 -0.42 1.93 1.14 -0.35
H13 0.04 2.52 -0.04 0.71 -0.18 -0.29
H14 -0.47 2.96 1.63 0.43 0.27 0.19
H15 -1.35 3.55 0.18 0.16 -0.23 0.20
H16 -3.28 1.76 -0.66 0.35 -0.29 -0.09
H17 -1.73 1.35 -1.42 0.61 0.28 -0.90
H18 -0.09 -2.74 -0.44 0.76 1.02 -0.15
H19 2.25 -1.91 -1.21 0.76 -0.88 -1.43
H20 1.87 -1.67 1.78 -0.61 0.45 0.68
H21 2.10 -3.15 0.88 -0.13 -0.61 0.18
H22 3.37 -1.97 1.00 0.33 0.10 -0.14
H23 1.72 0.59 0.44 -0.39 -0.31 0.10
H24 1.71 0.52 -1.33 0.19 -0.12 0.24
H25 3.21 0.18 -0.36 -1.41 -0.28 -0.35